A relaxed molecule, calculated positions (Å). Atoms in the order of the SMILES, hydrogens last

atom x y z
B1 -1.871 1.199 0.905
C2 -0.747 1.569 1.927
C3 -0.104 0.405 2.693
C4 0.752 -0.445 1.793
C5 2.095 -0.129 1.591
C6 2.886 -0.884 0.730
C7 2.338 -1.970 0.055
C8 0.998 -2.290 0.243
C9 0.213 -1.532 1.105
C10 -2.063 1.963 -0.448
C11 -1.281 1.007 -1.327
C12 -1.909 -0.095 -1.915
C13 -1.187 -1.001 -2.682
C14 0.181 -0.829 -2.859
C15 0.823 0.251 -2.262
C16 0.097 1.156 -1.497
H17 -2.600 0.280 1.145
H18 -1.277 2.215 2.647
H19 0.027 2.202 1.484
H20 -0.889 -0.211 3.135
H21 0.507 0.786 3.513
H22 2.527 0.711 2.120
H23 3.927 -0.629 0.593
H24 2.951 -2.561 -0.611
H25 0.563 -3.128 -0.282
H26 -0.830 -1.788 1.248
H27 -3.093 2.024 -0.793
H28 -1.606 2.952 -0.472
H29 -2.975 -0.232 -1.776
H30 -1.692 -1.839 -3.140
H31 0.746 -1.535 -3.451
H32 1.888 0.384 -2.382
H33 0.602 1.994 -1.032

SMILES: B(CCc1ccccc1)Cc1ccccc1